## Tautomers, calculated (gas phase, 298.15 K, ±0.4 kcal/mol)

{"tautomer_a": "O=C(OCO)C(O)CO", "tautomer_b": "OCOC(O)=C(O)CO", "delta_h_a_to_b_kcal_per_mol": 26.4, "delta_g_a_to_b_kcal_per_mol": 26.6}
{"tautomer_a": "O=C(OCO)C(O)CO", "tautomer_b": "OC=C(O)C(O)OCO", "delta_h_a_to_b_kcal_per_mol": 24.0, "delta_g_a_to_b_kcal_per_mol": 23.6}
{"tautomer_a": "O=C(OCO)C(O)CO", "tautomer_b": "O=C(CO)C(O)OCO", "delta_h_a_to_b_kcal_per_mol": 14.6, "delta_g_a_to_b_kcal_per_mol": 13.9}
{"tautomer_a": "O=C(OCO)C(O)CO", "tautomer_b": "O=CC(O)C(O)OCO", "delta_h_a_to_b_kcal_per_mol": 15.2, "delta_g_a_to_b_kcal_per_mol": 15.5}